Proton affinities (computed, gas phase, 298.15 K, ±0.4 kcal/mol)

OCNCCl:

{"ion_formed": "OC[NH2+]CCl", "atom": "N", "proton_affinity_kcal_per_mol": 204.4}

OCNCS:

{"ion_formed": "OC[NH2+]CS", "atom": "N", "proton_affinity_kcal_per_mol": 213.8}